# Calculated conformers (gas phase, atoms numbered as in the SMILES, hydrogens last, ±0.4 kJ/mol)

## CCCC(=N)c1ccco1

conformer	shape	relative energy (kJ/mol)
1	C1-C2-C3-C4 -180°; C2-C3-C4-N5 0°; C3-C4-C6-C7 1°	0.0
2	C1-C2-C3-C4 180°; C2-C3-C4-N5 99°; C3-C4-C6-C7 -5°	0.6
3	C1-C2-C3-C4 -65°; C2-C3-C4-N5 104°; C3-C4-C6-C7 -6°	1.3
4	C1-C2-C3-C4 66°; C2-C3-C4-N5 74°; C3-C4-C6-C7 0°	3.2
5	C1-C2-C3-C4 180°; C2-C3-C4-N5 0°; C3-C4-C6-C7 180°	4.4

## CN(C)C(=N)CF

conformer	shape	relative energy (kJ/mol)
1	C1-N2-C4-N5 -9°; N2-C4-C6-F7 173°	0.0
2	C1-N2-C4-N5 -3°; N2-C4-C6-F7 50°	5.8
3	C1-N2-C4-N5 9°; N2-C4-C6-F7 72°	6.6
4	C1-N2-C4-N5 9°; N2-C4-C6-F7 68°	9.5

## CN(C)C(=N)Cc1ccc(C(F)(F)F)cc1

conformer	shape	relative energy (kJ/mol)
1	C1-N2-C4-N5 -155°; N2-C4-C6-C7 -81°; C4-C6-C7-C8 150°; C9-C10-C11-F12 153°	0.0
2	C1-N2-C4-N5 7°; N2-C4-C6-C7 79°; C4-C6-C7-C8 -145°; C9-C10-C11-F12 88°	0.0
3	C1-N2-C4-N5 -7°; N2-C4-C6-C7 63°; C4-C6-C7-C8 -148°; C9-C10-C11-F12 -31°	0.1
4	C1-N2-C4-N5 151°; N2-C4-C6-C7 -168°; C4-C6-C7-C8 81°; C9-C10-C11-F12 -89°	0.9
5	C1-N2-C4-N5 -6°; N2-C4-C6-C7 -84°; C4-C6-C7-C8 -46°; C9-C10-C11-F12 18°	4.1

## CN(C)C(=N)Cc1ccc(F)cc1

conformer	shape	relative energy (kJ/mol)
1	C1-N2-C4-N5 8°; N2-C4-C6-C7 78°; C4-C6-C7-C8 37°	0.0
2	C1-N2-C4-N5 -7°; N2-C4-C6-C7 169°; C4-C6-C7-C8 101°	0.0
3	C1-N2-C4-N5 -7°; N2-C4-C6-C7 62°; C4-C6-C7-C8 35°	0.1
4	C1-N2-C4-N5 6°; N2-C4-C6-C7 83°; C4-C6-C7-C8 -136°	4.6
5	C1-N2-C4-N5 -157°; N2-C4-C6-C7 65°; C4-C6-C7-C8 -135°	5.4